Reaction thermochemistry, computed (isolated molecules, 298.15 K, ±0.9 kcal/mol):

reaction: type | ΔH (kcal/mol) | Gibbs energy of reaction (kcal/mol)
FC(F)(F)c1ccc(C(Br)CCCl)cc1 + chlorine, ClCl ⇌ FC(F)(F)c1ccc(C(Br)C(Cl)CCl)cc1 + hydrogen chloride, Cl: chlorination of a saturated carbon | -27.3 | -26.2
FC(F)(F)c1ccc(C(Br)CCCl)cc1 + chlorine, ClCl ⇌ FC(F)(F)c1ccc(C(Br)CCCl)cc1Cl + hydrogen chloride, Cl: chlorination of the aromatic ring | -25.9 | -25.0
FC(F)(F)c1ccc(CC(Br)c2cccs2)cc1 + hydrogen chloride, Cl ⇌ FC(F)(F)c1ccc(CC(Cl)c2cccs2)cc1 + hydrogen bromide, Br: exchange of bromine for chlorine | 2.2 | 2.2
FC(F)(F)c1ccc(CC(Br)c2cccs2)cc1 + chlorine, ClCl ⇌ FC(F)(F)c1ccc(CC(Br)c2cccs2)c(Cl)c1 + hydrogen chloride, Cl: chlorination of the aromatic ring | -29.3 | -28.3
FC(F)(F)c1ccc(CC(S)Br)cc1 + nitric acid, O[N+](=O)[O-] ⇌ O=[N+]([O-])c1cc(CC(S)Br)ccc1C(F)(F)F + water, O: nitration of the aromatic ring with nitric acid | -21.6 | -20.1
FC(F)(F)c1ccc(CC(S)Br)cc1 + methane, C ⇌ CC(S)Br + Cc1ccc(C(F)(F)F)cc1: exchange of groups with methane | 2.2 | -1.6